## Bond dissociation enthalpy by substituent (computed, gas phase, 298.15 K, from a machine-learned potential, ±0.6 kcal/mol)

substituent	molecule	product	bond dissociation enthalpy (kcal/mol)
hydroxy	Cc1ccc(C(O)C(=O)CO)cc1	Cc1ccc(C(O)C(=O)[CH]O)cc1 + [H]	80.6
propynyl	CC#CCC(=O)C(O)c1ccc(C)cc1	CC#C[CH]C(=O)C(O)c1ccc(C)cc1 + [H]	84.0
allyl	C=CCCC(=O)C(O)c1ccc(C)cc1	C=CC[CH]C(=O)C(O)c1ccc(C)cc1 + [H]	91.8
acetyl	CC(=O)CC(=O)C(O)c1ccc(C)cc1	CC(=O)[CH]C(=O)C(O)c1ccc(C)cc1 + [H]	92.8
methoxycarbonyl	COC(=O)CC(=O)C(O)c1ccc(C)cc1	COC(=O)[CH]C(=O)C(O)c1ccc(C)cc1 + [H]	93.6
H	CC(=O)C(O)c1ccc(C)cc1	[CH2]C(=O)C(O)c1ccc(C)cc1 + [H]	96.5